Electron affinities of radicals (computed, gas phase, 298.15 K, machine-learned potential, ±0.03 eV)

radical	anion	electron affinity (eV)
C=Cc1cccc(S(=O)(=O)[N]COC)c1	C=Cc1cccc(S(=O)(=O)[N-]COC)c1	3.441
C=Cc1cccc(S(=O)(=O)[N]CS)c1	C=Cc1cccc(S(=O)(=O)[N-]CS)c1	3.527
C=Cc1cccc(S(=O)(=O)NC[S])c1	C=Cc1cccc(S(=O)(=O)NC[S-])c1	3.045
C=Cc1cccc(S(=O)(=O)[N]CSC)c1	C=Cc1cccc(S(=O)(=O)[N-]CSC)c1	3.453
C=Cc1cccc(S(=O)(=O)[N]C[N+](=O)[O-])c1	C=Cc1cccc(S(=O)(=O)[N-]C[N+](=O)[O-])c1	3.999
[CH2]C(=O)CNS(=O)(=O)c1cccc(C#N)c1	[CH2-]C(=O)CNS(=O)(=O)c1cccc(C#N)c1	2.957
CC(=O)[CH]NS(=O)(=O)c1cccc(C#N)c1	CC(=O)[CH-]NS(=O)(=O)c1cccc(C#N)c1	2.561
CC(=O)C[N]S(=O)(=O)c1cccc(C#N)c1	CC(=O)C[N-]S(=O)(=O)c1cccc(C#N)c1	3.890
[CH2]C(=O)CNS(=O)(=O)c1cccc(C(=O)O)c1	[CH2-]C(=O)CNS(=O)(=O)c1cccc(C(=O)O)c1	2.787
CC(=O)[CH]NS(=O)(=O)c1cccc(C(=O)O)c1	CC(=O)[CH-]NS(=O)(=O)c1cccc(C(=O)O)c1	2.472
CC(=O)C[N]S(=O)(=O)c1cccc(C(=O)O)c1	CC(=O)C[N-]S(=O)(=O)c1cccc(C(=O)O)c1	3.671
CC(=O)CNS(=O)(=O)c1cccc(C([O])=O)c1	CC(=O)CNS(=O)(=O)c1cccc(C(=O)[O-])c1	4.266
[CH2]C(=O)CNS(=O)(=O)c1cccc(C(F)(F)F)c1	[CH2-]C(=O)CNS(=O)(=O)c1cccc(C(F)(F)F)c1	2.895
CC(=O)[CH]NS(=O)(=O)c1cccc(C(F)(F)F)c1	CC(=O)[CH-]NS(=O)(=O)c1cccc(C(F)(F)F)c1	2.533
CC(=O)C[N]S(=O)(=O)c1cccc(C(F)(F)F)c1	CC(=O)C[N-]S(=O)(=O)c1cccc(C(F)(F)F)c1	3.797
[CH2]C(=O)CNS(=O)(=O)c1cccc(C2CC2)c1	[CH2-]C(=O)CNS(=O)(=O)c1cccc(C2CC2)c1	2.856
CC(=O)[CH]NS(=O)(=O)c1cccc(C2CC2)c1	CC(=O)[CH-]NS(=O)(=O)c1cccc(C2CC2)c1	2.379
CC(=O)C[N]S(=O)(=O)c1cccc(C2CC2)c1	CC(=O)C[N-]S(=O)(=O)c1cccc(C2CC2)c1	3.489
[CH2]C(=O)CNS(=O)(=O)c1cccc(Cl)c1	[CH2-]C(=O)CNS(=O)(=O)c1cccc(Cl)c1	2.836
CC(=O)[CH]NS(=O)(=O)c1cccc(Cl)c1	CC(=O)[CH-]NS(=O)(=O)c1cccc(Cl)c1	2.360
CC(=O)C[N]S(=O)(=O)c1cccc(Cl)c1	CC(=O)C[N-]S(=O)(=O)c1cccc(Cl)c1	3.718
[CH2]C(=O)CNS(=O)(=O)c1cccc(N)c1	[CH2-]C(=O)CNS(=O)(=O)c1cccc(N)c1	2.731
CC(=O)[CH]NS(=O)(=O)c1cccc(N)c1	CC(=O)[CH-]NS(=O)(=O)c1cccc(N)c1	2.205
CC(=O)C[N]S(=O)(=O)c1cccc(N)c1	CC(=O)C[N-]S(=O)(=O)c1cccc(N)c1	3.443
CC(=O)CNS(=O)(=O)c1cccc([NH])c1	CC(=O)CNS(=O)(=O)c1cccc([NH-])c1	2.468
[CH2]C(=O)CNS(=O)(=O)c1cccc(O)c1	[CH2-]C(=O)CNS(=O)(=O)c1cccc(O)c1	2.762
CC(=O)[CH]NS(=O)(=O)c1cccc(O)c1	CC(=O)[CH-]NS(=O)(=O)c1cccc(O)c1	2.332
CC(=O)C[N]S(=O)(=O)c1cccc(O)c1	CC(=O)C[N-]S(=O)(=O)c1cccc(O)c1	3.561
CC(=O)CNS(=O)(=O)c1cccc([O])c1	CC(=O)CNS(=O)(=O)c1cccc([O-])c1	3.099
[CH2]C(=O)CNS(=O)(=O)c1cccc(OC(C)=O)c1	[CH2-]C(=O)CNS(=O)(=O)c1cccc(OC(C)=O)c1	2.780
CC(=O)[CH]NS(=O)(=O)c1cccc(OC(C)=O)c1	CC(=O)[CH-]NS(=O)(=O)c1cccc(OC(C)=O)c1	2.414
CC(=O)C[N]S(=O)(=O)c1cccc(OC(C)=O)c1	CC(=O)C[N-]S(=O)(=O)c1cccc(OC(C)=O)c1	3.582
[CH2]C(=O)Oc1cccc(S(=O)(=O)NCC(C)=O)c1	[CH2-]C(=O)Oc1cccc(S(=O)(=O)NCC(C)=O)c1	2.806